Distorted molecules, calculated positions (pm) and forces (nN, ±0.014). Atoms in the order of the SMILES, hydrogens last

# C=C[C@@H](CCl)OC(=O)CCF

Energy above the relaxed shape: 226 zJ

atom x y z Fx Fy Fz
C1 48.1 9.5 -300.2 -0.025 -0.180 -0.013
C2 104.2 54.4 -188.3 0.481 0.215 -0.043
C3 123.5 -31.3 -67.3 0.058 -1.089 1.482
C4 269.0 -36.0 -26.7 -0.238 -1.037 1.016
Cl5 302.3 -181.2 150.2 -0.826 3.452 -4.209
O6 52.4 25.7 44.2 0.013 0.074 -0.091
C7 -74.9 -15.1 59.9 -0.116 -0.057 -0.001
O8 -129.9 -94.5 -12.1 0.071 0.050 0.003
C9 -138.1 51.1 179.0 0.062 -0.033 0.021
C10 -280.3 4.3 198.2 -0.036 0.041 0.012
F11 -333.5 69.5 308.5 0.015 -0.004 -0.016
H12 36.1 73.0 -386.7 -0.042 0.047 0.037
H13 11.7 -92.2 -307.2 0.030 0.012 -0.011
H14 138.2 157.1 -180.5 -0.011 0.001 0.009
H15 85.8 -131.8 -85.6 -0.068 0.034 -0.067
H16 329.2 -71.5 -109.8 0.367 -0.954 0.744
H17 303.7 62.1 4.7 0.269 -0.552 1.164
H18 -78.0 29.0 267.2 -0.007 0.007 -0.029
H19 -135.0 159.1 164.7 -0.001 0.011 -0.004
H20 -342.2 27.9 112.0 0.000 -0.005 -0.005
H21 -284.9 -102.7 216.9 0.005 -0.035 -0.001

# CP(C)c1cccc(/C=C/Cl)c1

Energy above the relaxed shape: 85 zJ

atom x y z Fx Fy Fz
C1 8.8 -270.9 -179.0 -1.501 0.833 1.315
P2 -111.2 -136.4 -136.1 0.629 0.438 -0.750
C3 -104.5 -43.6 -298.8 -1.844 -3.537 -0.337
C4 -2.9 -27.6 -33.5 0.832 0.953 -0.111
C5 124.2 16.9 -76.4 -1.917 -1.770 -0.711
C6 199.9 95.9 4.6 4.858 3.161 0.854
C7 157.5 139.2 129.2 -4.107 -2.188 -0.314
C8 24.3 97.0 171.0 5.028 3.365 1.363
C9 -22.0 146.7 298.1 -0.001 1.460 2.824
C10 -148.1 143.9 340.9 -2.598 -0.970 -0.729
Cl11 -199.9 205.1 497.2 0.555 -0.398 -1.199
C12 -50.2 19.1 91.6 -0.738 -3.186 -4.303
H13 98.6 -231.3 -218.4 1.498 0.534 -0.944
H14 31.7 -326.4 -90.3 0.229 -0.481 0.904
H15 -38.9 -338.0 -246.8 -0.413 -0.671 -1.070
H16 -163.0 43.9 -289.9 -0.750 1.686 0.084
H17 -6.5 -23.4 -333.5 1.639 0.540 -0.235
H18 -153.8 -108.2 -377.4 0.695 0.931 1.396
H19 165.8 -13.2 -171.9 -0.275 -0.076 0.015
H20 303.5 133.3 -28.4 -2.717 -1.262 0.520
H21 215.3 201.4 193.9 0.483 0.366 0.250
H22 48.8 196.3 367.6 -0.366 -0.713 -1.098
H23 -233.0 100.4 280.3 1.735 1.020 1.475
H24 -146.9 -17.3 117.5 -0.956 -0.035 0.799

# O=C1N[C@@H](c2ccccc2)[C@H]1[C@@H]1CO1

Energy above the relaxed shape: 859 zJ

atom x y z Fx Fy Fz
O1 25.3 316.2 213.9 -1.149 -6.414 -6.443
C2 4.9 233.5 116.9 3.908 9.675 1.683
N3 69.9 222.2 -16.8 -5.203 -1.883 5.799
C4 -48.4 124.9 -56.8 4.806 3.516 -3.548
C5 9.6 0.7 -107.7 0.292 -7.036 -0.248
C6 -61.0 -71.7 -202.7 4.948 -2.283 1.636
C7 -14.1 -198.7 -248.5 6.370 4.176 9.333
C8 95.7 -266.9 -196.2 -1.195 14.050 5.205
C9 180.2 -183.8 -99.8 -4.915 -5.922 -3.740
C10 127.5 -73.7 -47.5 -7.363 1.996 -7.312
C11 -103.8 142.7 77.1 -3.212 -7.233 4.805
C12 -102.8 9.3 167.3 1.404 1.304 -10.158
C13 -74.3 18.5 296.0 3.014 4.198 17.687
O14 41.0 -13.5 217.6 -3.676 -1.355 -0.314
H15 137.8 279.3 -64.8 -0.242 -0.020 0.008
H16 -111.6 174.6 -130.6 0.120 -0.447 -0.311
H17 -149.7 -40.9 -240.8 -3.844 2.039 -1.946
H18 -58.7 -243.4 -318.1 -6.526 -5.429 -8.868
H19 124.4 -350.0 -236.0 2.993 -7.985 -3.285
H20 263.7 -233.3 -63.0 2.511 -0.520 1.226
H21 167.8 -8.6 10.0 5.606 5.076 6.965
H22 -213.0 154.9 79.8 0.670 2.420 -0.038
H23 -154.5 -80.1 129.7 0.649 0.815 -0.223
H24 -50.4 131.2 360.0 -1.906 -4.995 -3.636
H25 -115.9 -56.1 384.4 1.939 2.258 -4.276

# C[Si](C)(C)c1cc(-c2ccccc2)[nH]n1

Energy above the relaxed shape: 1205 zJ

atom x y z Fx Fy Fz
C1 154.6 45.9 -390.2 -14.354 10.515 -7.320
Si2 18.3 116.6 -268.0 -1.002 -3.294 -0.529
C3 21.9 299.3 -260.5 0.294 1.679 -1.252
C4 -165.3 63.0 -309.2 13.566 2.601 -12.456
C5 51.0 30.1 -99.1 3.876 6.543 -10.675
C6 -42.9 -2.0 -13.4 -4.311 -2.451 3.968
C7 31.2 -42.7 88.2 2.802 -5.020 13.092
C8 5.0 -107.4 228.9 -5.309 -0.679 -1.209
C9 -123.7 -177.3 259.9 9.156 3.643 -4.487
C10 -131.3 -227.1 387.7 -23.507 -7.354 -18.984
C11 -72.0 -205.8 488.7 13.656 3.945 19.069
C12 43.8 -126.9 468.0 4.533 -1.496 2.628
C13 89.2 -94.8 340.7 0.250 4.109 -0.806
N14 163.9 -20.2 64.8 -1.494 -3.429 5.247
N15 175.5 23.7 -52.1 2.161 2.178 -7.162
H16 233.1 83.0 -359.9 13.466 4.107 5.147
H17 138.7 107.4 -501.4 0.279 -3.007 4.678
H18 131.9 -45.5 -400.3 -0.912 -11.086 -1.342
H19 123.7 328.2 -230.1 -0.642 0.423 -0.101
H20 -5.6 351.9 -356.5 0.828 -1.230 1.256
H21 -50.8 335.8 -189.1 0.023 0.153 0.707
H22 -169.6 104.8 -427.9 -0.402 -0.716 4.818
H23 -234.0 99.6 -258.9 -10.317 5.519 7.497
H24 -174.1 -32.8 -334.2 -0.713 -6.828 -0.333
H25 -148.3 -7.6 -8.6 -1.161 0.342 -1.085
H26 -174.4 -198.4 166.1 -1.497 -0.558 1.458
H27 -250.8 -275.3 383.1 5.319 0.740 1.630
H28 -86.7 -252.2 590.2 -0.383 1.235 -2.057
H29 120.5 -116.0 552.2 -2.242 0.287 -1.790
H30 173.5 -21.8 328.4 -0.719 -1.824 0.672
H31 243.4 -65.0 111.9 -1.245 0.955 -0.281

# C=C[C@@H](CCO)C[C@@H](C=C)NC(C)=O

Energy above the relaxed shape: 57 zJ

atom x y z Fx Fy Fz
C1 -69.8 300.3 -201.2 0.547 0.103 1.950
C2 -122.2 178.3 -186.6 -0.099 0.018 -1.255
C3 -96.3 86.2 -71.3 -0.898 0.588 0.363
C4 -228.4 58.9 1.8 -1.174 -2.224 0.320
C5 -219.0 -29.1 130.4 1.258 1.077 -2.881
O6 -136.2 39.9 220.5 -0.366 0.386 0.708
C7 -22.4 -40.8 -115.7 1.469 1.236 -0.614
C8 117.6 -54.4 -46.9 -0.948 -2.512 -1.898
C9 209.6 53.4 -91.8 1.347 1.909 3.400
C10 281.2 128.5 -4.5 -0.256 -0.657 -2.084
N11 99.8 -66.8 96.7 1.811 0.001 -2.826
C12 86.8 -181.4 163.8 -1.913 0.937 3.810
C13 136.9 -309.0 106.2 2.846 0.784 0.702
O14 31.8 -176.4 277.2 1.301 -0.897 -2.206
H15 -94.4 363.1 -285.0 0.095 0.122 -0.253
H16 -5.6 342.4 -120.4 -0.802 -0.498 -1.309
H17 -185.8 139.9 -268.0 0.302 0.117 0.687
H18 -34.7 142.3 -2.7 0.621 0.305 0.500
H19 -280.4 150.8 27.6 0.296 0.360 -0.029
H20 -295.9 3.6 -66.6 0.325 0.421 0.206
H21 -319.7 -47.7 165.9 -0.176 -0.005 0.580
H22 -172.2 -124.4 101.9 -0.380 0.015 0.376
H23 -92.6 -25.4 276.3 0.193 -0.390 0.287
H24 -7.9 -36.1 -225.1 0.039 -0.293 0.675
H25 -79.7 -128.0 -93.4 -0.641 -1.106 0.189
H26 160.8 -150.1 -86.1 -0.541 0.982 0.714
H27 215.4 74.3 -196.1 -0.086 -0.076 -0.987
H28 349.8 205.6 -39.4 -0.444 -0.301 0.079
H29 278.0 109.8 100.9 -0.123 -0.077 0.538
H30 56.4 12.2 137.6 -0.904 1.038 1.122
H31 138.1 -381.2 186.2 0.033 -0.380 0.109
H32 239.2 -297.1 63.0 -1.162 -0.122 0.714
H33 75.0 -341.3 27.9 -1.572 -0.861 -1.683

# N[C@@H](Cc1ccccc1)B(O)O

Energy above the relaxed shape: 224 zJ

atom x y z Fx Fy Fz
N1 -126.2 147.4 -135.1 0.006 -0.021 0.012
C2 -28.0 48.9 -184.0 -0.022 0.019 0.042
C3 105.2 46.4 -106.5 0.020 0.222 -0.021
C4 86.5 18.1 40.0 0.238 0.614 -1.506
C5 74.9 122.5 132.0 -0.002 0.147 0.011
C6 53.2 97.0 267.0 -0.068 1.456 0.731
C7 42.9 -34.0 312.2 -0.360 7.194 3.303
C8 56.2 -118.6 214.8 -1.255 -17.870 6.019
C9 76.3 -113.0 86.8 1.147 3.537 -6.980
B10 -101.2 -91.4 -196.4 -0.059 0.030 -0.015
O11 -236.7 -96.5 -192.1 0.053 -0.057 -0.009
O12 -28.8 -205.1 -217.0 -0.002 -0.032 0.022
H13 -95.4 241.9 -154.4 0.002 -0.020 0.001
H14 -133.8 140.1 -34.2 0.008 0.020 -0.021
H15 -4.3 77.4 -287.1 0.005 -0.006 -0.016
H16 169.5 -29.6 -151.1 0.003 -0.010 0.013
H17 155.0 142.9 -118.5 0.013 0.010 -0.037
H18 84.6 224.7 97.6 -0.004 -0.047 0.015
H19 45.0 179.2 336.7 0.015 0.224 -0.063
H20 26.8 -54.3 417.1 0.027 -0.532 -0.367
H21 48.0 -241.2 256.3 0.347 5.230 -1.768
H22 85.9 -194.9 16.7 -0.115 -0.166 0.619
H23 -268.6 -6.2 -179.2 -0.025 0.043 0.006
H24 -86.0 -281.2 -228.7 0.024 0.014 0.004